Bond lengths and angles (computed, gas phase, atoms numbered as in the SMILES, hydrogens last):

O=C(CC(F)F)OCc1ccc(F)cc1:

| bond | length (Å) |
| --- | --- |
| O1=C2 | 1.205 |
| C2-C3 | 1.506 |
| C3-C4 | 1.505 |
| C4-F5 | 1.359 |
| C4-F6 | 1.358 |
| C2-O7 | 1.337 |
| O7-C8 | 1.449 |
| C8-C9 | 1.498 |
| C9:C10 | 1.394 |
| C10:C11 | 1.388 |
| C11:C12 | 1.384 |
| C12-F13 | 1.342 |
| C12:C14 | 1.383 |
| C14:C15 | 1.390 |
| C15:C9 | 1.394 |
| C3-H16 | 1.090 |
| C3-H17 | 1.087 |
| C4-H18 | 1.087 |
| C8-H19 | 1.087 |
| C8-H20 | 1.086 |
| C10-H21 | 1.082 |
| C11-H22 | 1.079 |
| C14-H23 | 1.080 |
| C15-H24 | 1.081 |

| angle | value (degrees) |
| --- | --- |
| O1-C2-C3 | 124.0 |
| O1-C2-O7 | 124.7 |
| C3-C2-O7 | 111.3 |
| C2-C3-C4 | 110.8 |
| C3-C4-F5 | 109.5 |
| C3-C4-F6 | 109.4 |
| F5-C4-F6 | 107.1 |
| C2-O7-C8 | 115.4 |
| O7-C8-C9 | 111.3 |
| C8-C9-C10 | 119.9 |
| C8-C9-C15 | 120.9 |
| C10-C9-C15 | 119.2 |
| C9-C10-C11 | 120.9 |
| C10-C11-C12 | 118.2 |

COS(=O)(=O)OCCC(C)=O:

| bond | length (Å) |
| --- | --- |
| C1-O2 | 1.448 |
| O2-S3 | 1.563 |
| S3=O4 | 1.414 |
| S3=O5 | 1.413 |
| S3-O6 | 1.572 |
| O6-C7 | 1.447 |
| C7-C8 | 1.505 |
| C8-C9 | 1.517 |
| C9-C10 | 1.503 |
| C9=O11 | 1.211 |
| C1-H12 | 1.083 |
| C1-H13 | 1.086 |
| C1-H14 | 1.085 |
| C7-H15 | 1.088 |
| C7-H16 | 1.087 |
| C8-H17 | 1.091 |
| C8-H18 | 1.093 |
| C10-H19 | 1.091 |
| C10-H20 | 1.090 |
| C10-H21 | 1.085 |

| angle | value (degrees) |
| --- | --- |
| C1-O2-S3 | 116.5 |
| O2-S3-O4 | 105.3 |
| O2-S3-O5 | 110.4 |
| O2-S3-O6 | 102.4 |
| O4-S3-O5 | 122.5 |
| O4-S3-O6 | 109.7 |
| O5-S3-O6 | 104.9 |
| S3-O6-C7 | 116.3 |
| O6-C7-C8 | 106.0 |
| C7-C8-C9 | 113.0 |
| C8-C9-C10 | 116.2 |
| C8-C9-O11 | 121.5 |
| C10-C9-O11 | 122.4 |

CC(=O)O[C@H](O)C(=O)OCCN:

| bond | length (Å) |
| --- | --- |
| C1-C2 | 1.495 |
| C2=O3 | 1.209 |
| C2-O4 | 1.342 |
| O4-C5 | 1.438 |
| C5-O6 | 1.371 |
| C5-C7 | 1.535 |
| C7=O8 | 1.202 |
| C7-O9 | 1.329 |
| O9-C10 | 1.446 |
| C10-C11 | 1.511 |
| C11-N12 | 1.459 |
| C1-H13 | 1.087 |
| C1-H14 | 1.088 |
| C1-H15 | 1.084 |
| C5-H16 | 1.086 |
| O6-H17 | 0.963 |
| C10-H18 | 1.085 |
| C10-H19 | 1.088 |
| C11-H20 | 1.093 |
| C11-H21 | 1.091 |
| N12-H22 | 1.012 |
| N12-H23 | 1.010 |

| angle | value (degrees) |
| --- | --- |
| C1-C2-O3 | 125.5 |
| C1-C2-O4 | 111.7 |
| O3-C2-O4 | 122.8 |
| C2-O4-C5 | 114.9 |
| O4-C5-O6 | 112.5 |
| O4-C5-C7 | 108.7 |
| O6-C5-C7 | 115.1 |
| C5-C7-O8 | 122.2 |
| C5-C7-O9 | 111.7 |
| O8-C7-O9 | 126.1 |
| C7-O9-C10 | 115.8 |
| O9-C10-C11 | 110.9 |
| C10-C11-N12 | 110.2 |